Relaxed molecules: computed positions (Å); atoms in the order of the SMILES, hydrogens last

# COC(=O)[SiH2]OCP(C)C

Bonds of each atom but hydrogen, with their lengths:
C1: O2 1.436, H11 1.086, H12 1.083, H13 1.086
O2: C1 1.436, C3 1.347
C3: O2 1.347, O4 1.210, Si5 1.913
O4: C3 1.210
Si5: C3 1.913, O6 1.625, H14 1.467, H15 1.476
O6: Si5 1.625, C7 1.431
C7: O6 1.431, P8 1.844, H16 1.092, H17 1.093
P8: C7 1.844, C9 1.835, C10 1.833
C9: P8 1.835, H18 1.090, H19 1.089, H20 1.090
C10: P8 1.833, H21 1.089, H22 1.090, H23 1.089

Angles: C1–O2–C3 115°, O2–C3–O4 123°, O2–C3–Si5 112°, O4–C3–Si5 125°, C3–Si5–O6 109°, Si5–O6–C7 122°, O6–C7–P8 113°, C7–P8–C9 99°, C7–P8–C10 99°, C9–P8–C10 100°

atom x y z
C1 1.998 3.567 -1.284
O2 1.977 2.700 -0.140
C3 1.231 1.587 -0.279
O4 0.621 1.324 -1.290
Si5 1.284 0.489 1.287
O6 0.223 -0.729 1.107
C7 0.332 -1.694 0.056
P8 -1.298 -2.371 -0.479
C9 -1.994 -2.800 1.164
C10 -2.180 -0.795 -0.792
H11 2.406 3.044 -2.144
H12 2.629 4.402 -1.006
H13 0.992 3.904 -1.518
H14 0.867 1.275 2.453
H15 2.676 0.017 1.421
H16 0.953 -2.525 0.398
H17 0.800 -1.253 -0.828
H18 -1.467 -3.662 1.573
H19 -1.918 -1.967 1.861
H20 -3.041 -3.075 1.039
H21 -3.222 -1.014 -1.020
H22 -2.131 -0.130 0.070
H23 -1.735 -0.294 -1.650

# CCC(C)(C)C(=O)O

Bonds of each atom but hydrogen, with their lengths:
C1: C2 1.523, H9 1.090, H10 1.088, H11 1.090
C2: C1 1.523, C3 1.537, H12 1.091, H13 1.093
C3: C2 1.537, C4 1.533, C5 1.523, C6 1.516
C4: C3 1.533, H14 1.088, H15 1.091, H16 1.090
C5: C3 1.523, H17 1.088, H18 1.087, H19 1.090
C6: C3 1.516, O7 1.205, O8 1.354
O7: C6 1.205
O8: C6 1.354, H20 0.966

Angles: C1–C2–C3 115°, C2–C3–C4 109°, C2–C3–C5 112°, C2–C3–C6 109°, C4–C3–C5 110°, C4–C3–C6 108°, C5–C3–C6 109°, C3–C6–O7 126°, C3–C6–O8 112°, O7–C6–O8 122°

atom x y z
C1 2.128 0.098 0.052
C2 0.877 -0.594 0.576
C3 -0.433 -0.140 -0.088
C4 -1.609 -0.846 0.596
C5 -0.443 -0.452 -1.579
C6 -0.597 1.355 0.104
O7 -0.743 2.172 -0.769
O8 -0.565 1.709 1.410
H9 3.008 -0.247 0.595
H10 2.290 -0.106 -1.004
H11 2.067 1.179 0.180
H12 0.793 -0.430 1.651
H13 0.958 -1.673 0.425
H14 -1.619 -0.649 1.666
H15 -2.560 -0.521 0.172
H16 -1.519 -1.921 0.440
H17 -1.396 -0.172 -2.024
H18 0.336 0.090 -2.109
H19 -0.290 -1.521 -1.724
H20 -0.685 2.667 1.427